Computed reaction energies (isolated molecules, 298.15 K, ±1.8 to 4 kJ/mol)

reaction	type	reaction enthalpy (kJ/mol)	Gibbs energy of reaction (kJ/mol)
CC(=O)CCC(N=O)c1ccc(N)cc1 + chlorine, ClCl ⇌ CC(=O)CCC(N=O)c1ccc(N)cc1Cl + hydrogen chloride, Cl	chlorination of the aromatic ring	-122	-119
CC(=O)CCC(N=O)c1ccc(N)cc1 + nitric acid, O[N+](=O)[O-] ⇌ CC(=O)CCC(N=O)c1ccc(N)cc1[N+](=O)[O-] + water, O	nitration of the aromatic ring with nitric acid	-116	-108
CC(=O)CCCN=O + chlorine, ClCl ⇌ O=NCCCC(=O)CCl + hydrogen chloride, Cl	chlorination of a saturated carbon	-102	-100
CC(=O)CCCN=O + methylamine, CN ⇌ CN=C(C)CCCN=O + water, O	imine formation with methylamine	0	4
CC(=O)NCC(N=O)c1ccc(C(F)(F)F)cc1 + chlorine, ClCl ⇌ CC(=O)NCC(Cl)(N=O)c1ccc(C(F)(F)F)cc1 + hydrogen chloride, Cl	chlorination of a saturated carbon	-118	-114
CC(=O)NCC(N=O)c1ccc(C(F)(F)F)cc1 + water, O ⇌ acetic acid, CC(=O)O + NCC(N=O)c1ccc(C(F)(F)F)cc1	hydrolysis of the C(=O)-N bond	25	17
CC(=O)OC(C)N=O + chlorine, ClCl ⇌ CC(=O)OC(CCl)N=O + hydrogen chloride, Cl	chlorination of a saturated carbon	-103	-102
CC(=O)OC(C)N=O + water, O ⇌ acetic acid, CC(=O)O + CC(O)N=O	hydrolysis of the C(=O)-O bond	0	-6
CC(=O)OC(CCCl)N=O + methane, C ⇌ CC(=O)OC(C)N=O + chloroethane, CCCl	exchange of groups with methane	8	-2
CC(=O)OC(CCCl)N=O + water, O ⇌ CC(=O)OC(CCO)N=O + hydrogen chloride, Cl	exchange of chlorine for hydroxyl	25	26
CC(=O)OC(C[N+](=O)[O-])N=O + 3 hydrogen, [H][H] ⇌ CC(=O)OC(CN)N=O + 2 water, O	reduction of the nitro group with hydrogen	-448	-434
CC(=O)OC(C[N+](=O)[O-])N=O + methane, C ⇌ CC(=O)OC(C)N=O + nitromethane, C[N+](=O)[O-]	exchange of groups with methane	-2	-13
CC(=O)OCC(N)N=O + chlorine, ClCl ⇌ CC(=O)OCC(N)(Cl)N=O + hydrogen chloride, Cl	chlorination of a saturated carbon	-137	-131
CC(=O)OCC(N)N=O + chlorine, ClCl ⇌ NC(COC(=O)CCl)N=O + hydrogen chloride, Cl	chlorination of a saturated carbon	-102	-97
CC(=O)OCCN=O + methane, C ⇌ CCN=O + methyl acetate, COC(C)=O	exchange of groups with methane	14	5
CC(=O)OCCN=O + water, O ⇌ acetic acid, CC(=O)O + O=NCCO	hydrolysis of the C(=O)-O bond	12	8
CC(Br)N=O + chlorine, ClCl ⇌ CC(Cl)(Br)N=O + hydrogen chloride, Cl	chlorination of a saturated carbon	-112	-108
CC(Br)N=O + ammonia, N ⇌ CC(N)N=O + hydrogen bromide, Br	exchange of bromine for amino	-8	-5
CC(C#N)N=O + water, O ⇌ CC(N=O)C(N)=O	addition of water to the C≡N bond	-91	-43
CC(C#N)N=O + methane, C ⇌ acetonitrile, CC#N + CCN=O	exchange of groups with methane	-11	-14
CC(C)(C)C(CBr)N=O + methane, C ⇌ isobutane, CC(C)C + CC(CBr)N=O	exchange of groups with methane	13	4
CC(C)(C)C(CBr)N=O + hydrogen chloride, Cl ⇌ CC(C)(C)C(CCl)N=O + hydrogen bromide, Br	exchange of bromine for chlorine	9	9
CC(C)(C)C(CC1CCC1)N=O + chlorine, ClCl ⇌ CC(C)(C)C(N=O)C(Cl)C1CCC1 + hydrogen chloride, Cl	chlorination of a saturated carbon	-114	-109
CC(C)(C)C(CC1CCC1)N=O + methane, C ⇌ ethane, CC + CC(C)C(CC1CCC1)N=O	exchange of groups with methane	21	14